# Enthalpies of isomers, computed (isolated molecules, 298.15 K, machine-learned potential, ±0.4 kcal/mol)

## C16H29N2O4P

isomer	enthalpy above the lowest of these (kcal/mol)
CC(=O)[C@@H]1N(C(C)(C)CC(=O)O)C[C@@H](/C=N/O)C[C@]1(C)P(C)C	0.5
CC(=O)[C@@H]1N(C(C)(C)CC(=O)O)C[C@@H](/C=N/O)C[C@@]1(C)P(C)C	0.2
CC(=O)[C@@H]1N(C(C)(C)CC(=O)O)C[C@@H](/C=N\O)C[C@@]1(C)P(C)C	0.0

## C7H8F2O2

isomer	enthalpy above the lowest of these (kcal/mol)
CCOc1ccoc1C(F)F	5.3
C=C/C=C(/C(=O)CO)C(F)F	4.4
CCOc1ccc(C(F)F)o1	0.0